Computed bond strengths (isolated molecules, 298.15 K, ±0.02 eV)

O=C(O)C1=CC1:

bond	radicals formed	bond dissociation enthalpy (eV)
C-H	O=C(O)C1=[C]C1 + [H]	4.775
O-H	[O]C(=O)C1=CC1 + [H]	4.753
C-O	O=[C]C1=CC1 + [OH]	4.416
C-C	O=[C]O + [C]1=CC1	4.345
C-H	O=C(O)C1=C[CH]1 + [H]	4.080

O=C(O)CC1=CC1:

bond	radicals formed	bond dissociation enthalpy (eV)
O-H	[O]C(=O)CC1=CC1 + [H]	4.765
C-H	O=C(O)CC1=[C]C1 + [H]	4.735
C-O	O=[C]CC1=CC1 + [OH]	4.728
C-H	O=C(O)CC1=C[CH]1 + [H]	4.310
C-C	[CH2]C(=O)O + [C]1=CC1	4.177
C-H	O=C(O)[CH]C1=CC1 + [H]	3.497
C-C	O=[C]O + [CH2]C1=CC1	3.283

O=C(O)CC1=CC1C1CO1:

bond	radicals formed	bond dissociation enthalpy (eV)
O-H	[O]C(=O)CC1=CC1C1CO1 + [H]	4.787
C-O	O=[C]CC1=CC1C1CO1 + [OH]	4.746
C-H	O=C(O)CC1=[C]C1C1CO1 + [H]	4.702
C-H	O=C(O)CC1=CC1C1[CH]O1 + [H]	4.493
C-H	O=C(O)CC1=CC1[C]1CO1 + [H]	4.452
C-H	O=C(O)CC1=C[C]1C1CO1 + [H]	4.289
C-C	O=C(O)CC1=C[CH]1 + [CH]1CO1	4.227
C-C	[CH2]C(=O)O + [C]1=CC1C1CO1	4.171
C-H	O=C(O)[CH]C1=CC1C1CO1 + [H]	3.572
C-C	O=[C]O + [CH2]C1=CC1C1CO1	3.343

O=CC1=CC1Cl:

bond	radicals formed	bond dissociation enthalpy (eV)
C-H	O=CC1=[C]C1Cl + [H]	4.750
C-H	O=CC1=C[C]1Cl + [H]	4.331
C-C	[CH]=O + ClC1[C]=C1	3.978
C-H	O=[C]C1=CC1Cl + [H]	3.672
C-Cl	O=CC1=C[CH]1 + [Cl]	3.260

O=CC1=CC1c1cccs1:

bond	radicals formed	bond dissociation enthalpy (eV)
C-H	O=CC1=CC1c1cc[c]s1 + [H]	5.090
C-H	O=CC1=CC1c1[c]ccs1 + [H]	5.034
C-H	O=CC1=CC1c1c[c]cs1 + [H]	5.001
C-H	O=CC1=[C]C1c1cccs1 + [H]	4.528
C-C	O=CC1=C[CH]1 + [c]1cccs1	4.265
C-C	[CH]=O + [C]1=CC1c1cccs1	3.838
C-H	O=[C]C1=CC1c1cccs1 + [H]	3.657
C-H	O=CC1=C[C]1c1cccs1 + [H]	3.489

O=CC1C=C1C(=O)O:

bond	radicals formed	bond dissociation enthalpy (eV)
C-H	O=CC1[C]=C1C(=O)O + [H]	4.812
O-H	[O]C(=O)C1=CC1C=O + [H]	4.794
C-O	O=[C]C1=CC1C=O + [OH]	4.434
C-C	O=CC1[C]=C1 + O=[C]O	4.311
C-H	O=C[C]1C=C1C(=O)O + [H]	3.964
C-H	O=[C]C1C=C1C(=O)O + [H]	3.917
C-C	[CH]=O + O=C(O)C1=C[CH]1	3.457

O=[N+]([O-])C1=CC1:

bond	radicals formed	bond dissociation enthalpy (eV)
C-H	O=[N+]([O-])C1=[C]C1 + [H]	4.907
C-H	O=[N+]([O-])C1=C[CH]1 + [H]	3.949
C-N	O=[N+][O-] + [C]1=CC1	2.680

O=[N+]([O-])C1=CC1CO:

bond	radicals formed	bond dissociation enthalpy (eV)
C-H	O=[N+]([O-])C1=[C]C1CO + [H]	4.865
O-H	[O]CC1C=C1[N+](=O)[O-] + [H]	4.606
C-H	O=[N+]([O-])C1=CC1[CH]O + [H]	3.957
C-O	[CH2]C1C=C1[N+](=O)[O-] + [OH]	3.950
C-H	O=[N+]([O-])C1=C[C]1CO + [H]	3.826
C-C	O=[N+]([O-])C1=C[CH]1 + [CH2]O	3.428
C-N	O=[N+][O-] + OCC1[C]=C1	2.647